## Bond dissociation enthalpies (computed, isolated molecules, 298.15 K, from a machine-learned potential, ±2 kJ/mol)

### C#CC(CO)CC(C)C

| bond | radicals formed | bond dissociation enthalpy (kJ/mol) |
| --- | --- | --- |
| C-H | [C]#CC(CO)CC(C)C + hydrogen atom, [H] | 556 |
| C-C | [C]#C + CC(C)C[CH]CO | 525 |
| O-H | C#CC(C[O])CC(C)C + hydrogen atom, [H] | 442 |
| C-H | C#CC(CO)CC([CH2])C + hydrogen atom, [H] | 427 |
| C-H | C#CC([CH]C(C)C)CO + hydrogen atom, [H] | 419 |
| C-H | C#CC(CO)C[C](C)C + hydrogen atom, [H] | 406 |
| C-O | C#CC([CH2])CC(C)C + hydroxyl radical, [OH] | 403 |
| C-H | C#CC([CH]O)CC(C)C + hydrogen atom, [H] | 402 |
| C-C | C#CC([CH2])CO + isopropyl radical, C[CH]C | 371 |
| C-C | C#CC(CO)C[CH]C + methyl radical, [CH3] | 371 |
| C-H | C#C[C](CO)CC(C)C + hydrogen atom, [H] | 370 |
| C-C | C#C[CH]CO + [CH2]C(C)C | 334 |
| C-C | C#C[CH]CC(C)C + [CH2]O | 317 |

### N#CCC1CC1C(F)F

| bond | radicals formed | bond dissociation enthalpy (kJ/mol) |
| --- | --- | --- |
| C-F | N#CCC1CC1[CH]F + fluorine atom, [F] | 501 |
| C-C | [C]#N + [CH2]C1CC1C(F)F | 494 |
| C-H | N#CCC1[CH]C1C(F)F + hydrogen atom, [H] | 462 |
| C-H | N#CCC1C[C]1C(F)F + hydrogen atom, [H] | 461 |
| C-H | N#CC[C]1CC1C(F)F + hydrogen atom, [H] | 455 |
| C-C | N#CCC1[CH]C1 + F[CH]F | 438 |
| C-H | N#CCC1CC1[C](F)F + hydrogen atom, [H] | 421 |
| C-C | [CH2]C#N + FC(F)C1[CH]C1 | 387 |
| C-H | N#C[CH]C1CC1C(F)F + hydrogen atom, [H] | 378 |

### OC1CCCCNC1

| bond | radicals formed | bond dissociation enthalpy (kJ/mol) |
| --- | --- | --- |
| O-H | [O]C1CCCCNC1 + hydrogen atom, [H] | 450 |
| C-H | OC1C[CH]CCNC1 + hydrogen atom, [H] | 410 |
| C-H | OC1[CH]CCCNC1 + hydrogen atom, [H] | 408 |
| C-O | hydroxyl radical, [OH] + [CH]1CCCCNC1 | 403 |
| C-H | OC1CC[CH]CNC1 + hydrogen atom, [H] | 402 |
| N-H | OC1CCCC[N]C1 + hydrogen atom, [H] | 402 |
| C-H | O[C]1CCCCNC1 + hydrogen atom, [H] | 400 |
| C-H | OC1[CH]NCCCC1 + hydrogen atom, [H] | 391 |
| C-H | OC1CCC[CH]NC1 + hydrogen atom, [H] | 379 |

### CC(=O)NCCCCO

| bond | radicals formed | bond dissociation enthalpy (kJ/mol) |
| --- | --- | --- |
| N-H | CC(=O)[N]CCCCO + hydrogen atom, [H] | 453 |
| O-H | CC(=O)NCCCC[O] + hydrogen atom, [H] | 452 |
| C-H | [CH2]C(=O)NCCCCO + hydrogen atom, [H] | 424 |
| C-N | CC([NH])=O + [CH2]CCCO | 416 |
| C-H | CC(=O)NC[CH]CCO + hydrogen atom, [H] | 415 |
| C-H | CC(=O)NCC[CH]CO + hydrogen atom, [H] | 412 |
| C-N | acetyl radical, C[C]=O + [NH]CCCCO | 410 |
| C-O | [CH2]CCCNC(C)=O + hydroxyl radical, [OH] | 408 |
| C-H | CC(=O)N[CH]CCCO + hydrogen atom, [H] | 393 |
| C-C | [CH2]CNC(C)=O + [CH2]CO | 391 |
| C-H | CC(=O)NCCC[CH]O + hydrogen atom, [H] | 388 |
| C-C | [CH2]CCNC(C)=O + [CH2]O | 375 |
| C-C | methyl radical, [CH3] + O=[C]NCCCCO | 375 |
| C-C | [CH2]NC(C)=O + [CH2]CCO | 363 |